Enthalpies of isomers, calculated (gas phase, 298.15 K, machine-learned potential, ±1.4 kJ/mol)

**C12H13ClF5N3O2S**

isomer: ΔH relative to the lowest isomer listed (kJ/mol)
CC(=O)C(F)(F)[C@@](C)(c1nc(Cl)n[nH]1)[C@H]1CSC[C@@H]1OC(F)(F)F: 0.0
CC(=O)C(F)(F)[C@@](C)(c1nc(Cl)n[nH]1)[C@@H]1CSC[C@H]1OC(F)(F)F: 0.1
CC(=O)C(F)(F)[C@@](C)(c1nc(Cl)n[nH]1)[C@@H]1CSC[C@@H]1OC(F)(F)F: 2.8
CC(=O)C(F)(F)[C@@](C)(c1nc(Cl)n[nH]1)[C@H]1CSC[C@H]1OC(F)(F)F: 16.5

**C6H10F2O3**

O[C@@H](C[C@H]1CO1)[C@@H](O)C(F)F: 0.0
O[C@H](C(F)F)[C@@H](O)C[C@@H]1CO1: 0.7
O[C@@H](C[C@@H]1CO1)[C@@H](O)C(F)F: 1.6
O[C@H](C(F)F)[C@@H](O)C[C@H]1CO1: 3.7

**C18H19N3OS**

CC(=O)[C@@H]1c2csnc2CC[C@H]1CCc1cncc2c[nH]cc12: 0.0
CC(=O)[C@@H]1c2csnc2CC[C@@H]1CCc1cncc2c[nH]cc12: 5.3

**C5H11NOSi**

CC[C@@H]1NC(=O)[C@H]1[SiH3]: 0.0
CC#CCO[SiH2]CN: 68.4
C=CO[C@@H]([SiH3])/C=C\N: 144.7
C=CCC/C([SiH3])=N/O: 202.9
C=C(C)[C@@H](C[SiH3])N=O: 249.4